## Conformers of COC/C=C(/C(C)C)C1CC1 (computed, gas phase, atoms numbered as in the SMILES, hydrogens last, machine-learned potential, ±0.1 kcal/mol)

conformer,shape,relative energy (kcal/mol)
1,C1-O2-C3-C4 178°; O2-C3-C4-C5 107°; C4-C5-C6-C7 6°; C4-C5-C9-C10 -49°,0.00
2,C1-O2-C3-C4 -73°; O2-C3-C4-C5 122°; C4-C5-C6-C7 118°; C4-C5-C9-C10 127°,0.50
3,C1-O2-C3-C4 66°; O2-C3-C4-C5 100°; C4-C5-C6-C7 8°; C4-C5-C9-C10 -118°,0.85
4,C1-O2-C3-C4 -178°; O2-C3-C4-C5 -149°; C4-C5-C6-C7 -123°; C4-C5-C9-C10 -37°,1.37
5,C1-O2-C3-C4 -70°; O2-C3-C4-C5 137°; C4-C5-C6-C7 -115°; C4-C5-C9-C10 111°,1.41